# Bond strengths, computed (isolated molecules, 298.15 K, ±0.5 kcal/mol)

## FC(F)c1cnoc1

| bond | radicals formed | bond dissociation enthalpy (kcal/mol) |
| --- | --- | --- |
| C-H | F[C](F)c1cnoc1 + hydrogen atom, [H] | 96.3 |
| C-F | fluorine atom, [F] + F[CH]c1cnoc1 | 109.6 |
| C-C | F[CH]F + [c]1cnoc1 | 112.6 |
| C-H | FC(F)c1[c]noc1 + hydrogen atom, [H] | 117.8 |
| C-H | FC(F)c1[c]onc1 + hydrogen atom, [H] | 120.1 |

## FC(F)c1cnsc1C=Nc1ccccn1

| bond | radicals formed | bond dissociation enthalpy (kcal/mol) |
| --- | --- | --- |
| C-H | F[C](F)c1cnsc1C=Nc1ccccn1 + hydrogen atom, [H] | 91.9 |
| C-N | [N]=Cc1sncc1C(F)F + [c]1ccccn1 | 93.8 |
| C-H | FC(F)c1cnsc1[C]=Nc1ccccn1 + hydrogen atom, [H] | 100.2 |
| C-F | fluorine atom, [F] + F[CH]c1cnsc1C=Nc1ccccn1 | 104.7 |
| C-H | FC(F)c1cnsc1C=Nc1ccc[c]n1 + hydrogen atom, [H] | 107.4 |
| C-C | F[CH]F + [c]1cnsc1C=Nc1ccccn1 | 107.6 |
| C-H | FC(F)c1[c]nsc1C=Nc1ccccn1 + hydrogen atom, [H] | 110.9 |
| C-H | FC(F)c1cnsc1C=Nc1c[c]ccn1 + hydrogen atom, [H] | 112.6 |
| C-H | FC(F)c1cnsc1C=Nc1cc[c]cn1 + hydrogen atom, [H] | 114.0 |
| C-C | FC(F)c1[c]snc1 + [CH]=Nc1ccccn1 | 114.1 |
| C-H | FC(F)c1cnsc1C=Nc1[c]cccn1 + hydrogen atom, [H] | 114.9 |

## FC(F)c1cocn1

| bond | radicals formed | bond dissociation enthalpy (kcal/mol) |
| --- | --- | --- |
| C-H | F[C](F)c1cocn1 + hydrogen atom, [H] | 101.8 |
| C-F | fluorine atom, [F] + F[CH]c1cocn1 | 107.9 |
| C-C | F[CH]F + [c]1cocn1 | 111.1 |
| C-H | FC(F)c1co[c]n1 + hydrogen atom, [H] | 119.0 |
| C-H | FC(F)c1[c]ocn1 + hydrogen atom, [H] | 122.1 |

## FC(F)c1ncc[nH]1

| bond | radicals formed | bond dissociation enthalpy (kcal/mol) |
| --- | --- | --- |
| C-H | F[C](F)c1ncc[nH]1 + hydrogen atom, [H] | 97.5 |
| N-H | FC(F)C1=NC=C[N]1 + hydrogen atom, [H] | 99.3 |
| C-F | fluorine atom, [F] + F[CH]c1ncc[nH]1 | 108.1 |
| C-C | F[CH]F + [c]1ncc[nH]1 | 110.8 |
| C-H | FC(F)c1n[c]c[nH]1 + hydrogen atom, [H] | 118.3 |
| C-H | FC(F)c1nc[c][nH]1 + hydrogen atom, [H] | 120.6 |

## FC(F)c1nccc2c(COc3nnc[nH]3)cccc12

| bond | radicals formed | bond dissociation enthalpy (kcal/mol) |
| --- | --- | --- |
| C-O | [CH2]c1cccc2c(C(F)F)nccc12 + [O]c1nnc[nH]1 | 50.3 |
| C-H | FC(F)c1nccc2c([CH]Oc3nnc[nH]3)cccc12 + hydrogen atom, [H] | 86.4 |
| N-H | FC(F)c1nccc2c(COC3=NN=C[N]3)cccc12 + hydrogen atom, [H] | 93.9 |
| C-H | F[C](F)c1nccc2c(COc3nnc[nH]3)cccc12 + hydrogen atom, [H] | 95.2 |
| C-C | F[CH]F + [c]1nccc2c(COc3nnc[nH]3)cccc12 | 99.5 |
| C-C | FC(F)c1nccc2[c]cccc12 + [CH2]Oc1nnc[nH]1 | 103.6 |
| C-F | fluorine atom, [F] + F[CH]c1nccc2c(COc3nnc[nH]3)cccc12 | 107.8 |
| C-H | FC(F)c1n[c]cc2c(COc3nnc[nH]3)cccc12 + hydrogen atom, [H] | 109.5 |
| C-O | [O]Cc1cccc2c(C(F)F)nccc12 + [c]1nnc[nH]1 | 111.8 |
| C-H | FC(F)c1nc[c]c2c(COc3nnc[nH]3)cccc12 + hydrogen atom, [H] | 113.0 |
| C-H | FC(F)c1nccc2c(COc3nnc[nH]3)c[c]cc12 + hydrogen atom, [H] | 113.2 |
| C-H | FC(F)c1nccc2c(COc3nnc[nH]3)[c]ccc12 + hydrogen atom, [H] | 113.7 |
| C-H | FC(F)c1nccc2c(COc3nnc[nH]3)cc[c]c12 + hydrogen atom, [H] | 113.8 |
| C-H | FC(F)c1nccc2c(COc3nn[c][nH]3)cccc12 + hydrogen atom, [H] | 118.3 |

## FC(F)c1nccc2c1SCC2

| bond | radicals formed | bond dissociation enthalpy (kcal/mol) |
| --- | --- | --- |
| C-H | FC(F)c1nccc2c1SC[CH]2 + hydrogen atom, [H] | 85.3 |
| C-H | FC(F)c1nccc2c1S[CH]C2 + hydrogen atom, [H] | 91.2 |
| C-H | F[C](F)c1nccc2c1SCC2 + hydrogen atom, [H] | 95.0 |
| C-C | F[CH]F + [c]1nccc2c1SCC2 | 101.8 |
| C-F | fluorine atom, [F] + F[CH]c1nccc2c1SCC2 | 107.3 |
| C-H | FC(F)c1n[c]cc2c1SCC2 + hydrogen atom, [H] | 108.6 |
| C-H | FC(F)c1nc[c]c2c1SCC2 + hydrogen atom, [H] | 113.4 |

## FC(F)c1ncco1

| bond | radicals formed | bond dissociation enthalpy (kcal/mol) |
| --- | --- | --- |
| C-H | F[C](F)c1ncco1 + hydrogen atom, [H] | 96.3 |
| C-F | fluorine atom, [F] + F[CH]c1ncco1 | 106.7 |
| C-C | F[CH]F + [c]1ncco1 | 110.1 |
| C-H | FC(F)c1n[c]co1 + hydrogen atom, [H] | 119.8 |
| C-H | FC(F)c1nc[c]o1 + hydrogen atom, [H] | 121.8 |

## FC(F)c1ncncn1

| bond | radicals formed | bond dissociation enthalpy (kcal/mol) |
| --- | --- | --- |
| C-H | F[C](F)c1ncncn1 + hydrogen atom, [H] | 93.4 |
| C-C | F[CH]F + [c]1ncncn1 | 99.1 |
| C-F | fluorine atom, [F] + F[CH]c1ncncn1 | 106.3 |
| C-H | FC(F)c1n[c]ncn1 + hydrogen atom, [H] | 108.9 |